Bond strengths of CC(=O)Oc1cnc(C2CC2)nc1 (calculated, gas phase, 298.15 K, from a machine-learned potential, ±0.6 kcal/mol)

bond	radicals formed	bond dissociation enthalpy (kcal/mol)
C-C	CC(=O)Oc1cn[c]nc1 + [CH]1CC1	114.4
C-H	CC(=O)Oc1cnc(C2[CH]C2)nc1 + [H] (hydrogen atom)	109.1
C-H	CC(=O)Oc1[c]nc(C2CC2)nc1 + [H] (hydrogen atom)	106.9
C-H	CC(=O)Oc1cnc([C]2CC2)nc1 + [H] (hydrogen atom)	103.1
C-O	CC([O])=O + [c]1cnc(C2CC2)nc1	100.0
C-H	[CH2]C(=O)Oc1cnc(C2CC2)nc1 + [H] (hydrogen atom)	98.5
C-C	[CH3] (methyl radical) + O=[C]Oc1cnc(C2CC2)nc1	96.1
C-O	C[C]=O (acetyl radical) + [O]c1cnc(C2CC2)nc1	75.5